Computed electron affinities of radicals (isolated molecules, 298.15 K, ±1.8 kJ/mol)

radical: anion, electron affinity (kJ/mol)
- N#C[CH]C(O)O: N#C[CH-]C(O)O, 196
- N#CCC([O])O: N#CCC([O-])O, 302